Computed electron affinities of radicals (isolated molecules, 298.15 K, machine-learned potential, ±0.6 kcal/mol)

radical: anion, electron affinity (kcal/mol)
- CON1CCOC([S])C1: CON1CCOC([S-])C1, 54.2
- CCc1cccc([N]CC(=O)OC)c1: CCc1cccc([N-]CC(=O)OC)c1, 44.3
- CCc1cccc(N[CH]C(=O)OC)c1: CCc1cccc(N[CH-]C(=O)OC)c1, 30.5
- [CH2]C(=O)OCCc1cccc(C=C)c1: C=Cc1cccc(CCOC([CH2-])=O)c1, 45.9
- [CH2]C(=O)c1cccc(NC(=O)CCl)c1: [CH2-]C(=O)c1cccc(NC(=O)CCl)c1, 52.6
- CC(=O)c1cccc([N]C(=O)CCl)c1: CC(=O)c1cccc([N-]C(=O)CCl)c1, 76.0
- CC(=O)c1cccc(NC(=O)[CH]Cl)c1: CC(=O)c1cccc(NC(=O)[CH-]Cl)c1, 53.3
- [CH2]C(=O)OC1CC(CO)C(=O)O1: [CH2-]C(=O)OC1CC(CO)C(=O)O1, 56.8
- CC(=O)OC1C[C](CO)C(=O)O1: CC(=O)OC1C[C-](CO)C(=O)O1, 53.0
- CC(=O)OC1CC(C[O])C(=O)O1: CC(=O)OC1CC(C[O-])C(=O)O1, 59.2